Calculated positions (Å), a relaxed molecule. Atoms in no particular order

{"atoms": ["C", "H", "H", "C", "C", "O", "H", "C", "H", "H", "H", "O", "H", "H", "C", "H", "C", "H", "C", "C", "H", "C", "C", "H", "C", "H", "H"],
 "positions": [[-1.04, 2.67, 0.09], [-0.95, 3.47, -0.63], [-1.19, 1.14, -1.41], [-0.11, -1.89, 0.27], [-1.3, 0.6, 1.92], [0.77, -1.1, -1.8], [2.69, -0.52, -2.36], [-1.32, 0.3, 0.55], [2.52, -2.77, -1.07], [1.25, -0.24, 0.03], [0.13, -1.98, 1.33], [2.97, -2.07, 0.77], [-0.92, 3.96, 1.79], [1.56, 0.8, -2.01], [-1.03, 2.94, 1.45], [1.37, -0.17, -3.49], [2.3, -2.08, -0.23], [-1.15, 2.11, 3.43], [1.07, -1.22, -0.42], [1.65, -0.2, -2.44], [-2.21, -1.64, 0.62], [-1.18, 1.35, -0.35], [-1.16, 1.91, 2.36], [-1.68, -1.13, -0.98], [-1.42, -1.12, 0.08], [-1.4, -0.21, 2.64], [-0.23, -2.91, -0.13]]}

Bonds of each atom but hydrogen, with their lengths:
C1: H2 1.08, C15 1.39, C22 1.40
C4: H11 1.09, C19 1.52, C25 1.53, H27 1.10
C5: C8 1.40, C23 1.39, H26 1.09
O6: C19 1.42, C20 1.41
C8: C5 1.40, C22 1.39, C25 1.50
O12: C17 1.20
C15: C1 1.39, H13 1.08, C23 1.38
C17: H9 1.11, O12 1.20, C19 1.51
C19: C4 1.52, O6 1.42, H10 1.09, C17 1.51
C20: O6 1.41, H7 1.09, H14 1.09, H16 1.09
C22: C1 1.40, H3 1.08, C8 1.39
C23: C5 1.39, C15 1.38, H18 1.09
C25: C4 1.53, C8 1.50, H21 1.09, H24 1.09

Double bond: O12=C17
Aromatic bonds: C1:C15, C1:C22, C5:C8, C5:C23, C8:C22, C15:C23

C19 [C@H]: H10, C17, C4 anticlockwise seen from O6

SMILES: CO[C@H](C=O)CCc1ccccc1

Atoms in the order of the SMILES: C20, O6, C19, C17, O12, C4, C25, C8, C5, C23, C15, C1, C22